Conformers, calculated (isolated molecules, atoms numbered as in the SMILES, hydrogens last, ±0.4 kJ/mol)

O=C(Oc1ccccc1NO)c1cnc2c(n1)CCCCN2

{"conformer": "1", "shape": "O1-C2-O3-C4 -9°; C2-O3-C4-C5 61°; C8-C9-N10-O11 30°; C9-N10-O11-H28 -122°; O1-C2-C12-C13 -8°", "energy_above_the_lowest_kj_per_mol": 0.0}
{"conformer": "2", "shape": "O1-C2-O3-C4 -4°; C2-O3-C4-C5 -122°; C8-C9-N10-O11 6°; C9-N10-O11-H28 -119°; O1-C2-C12-C13 -4°; hydrogen bond N10-H···O1 2.04 Å", "energy_above_the_lowest_kj_per_mol": 2.3}
{"conformer": "3", "shape": "O1-C2-O3-C4 -4°; C2-O3-C4-C5 -122°; C8-C9-N10-O11 6°; C9-N10-O11-H28 -120°; O1-C2-C12-C13 -2°; hydrogen bond N10-H···O1 2.03 Å", "energy_above_the_lowest_kj_per_mol": 4.3}
{"conformer": "4", "shape": "O1-C2-O3-C4 -3°; C2-O3-C4-C5 -122°; C8-C9-N10-O11 5°; C9-N10-O11-H28 -121°; O1-C2-C12-C13 -180°; hydrogen bond N10-H···O1 2.05 Å", "energy_above_the_lowest_kj_per_mol": 4.5}

O=C(C(=O)C(F)F)c1ccc(F)cc1

{"conformer": "1", "shape": "O1-C2-C3-O4 137°; C2-C3-C5-F6 -177°; O1-C2-C8-C9 176°", "energy_above_the_lowest_kj_per_mol": 0.0}
{"conformer": "2", "shape": "O1-C2-C3-O4 98°; C2-C3-C5-F6 -103°; O1-C2-C8-C9 179°", "energy_above_the_lowest_kj_per_mol": 9.7}

O[C@H](c1nccnn1)c1cnno1

{"conformer": "1", "shape": "H14-O1-C2-C3 15°; O1-C2-C3-N4 172°; O1-C2-C9-C10 -112°; hydrogen bond O1-H···N8 2.03 Å", "energy_above_the_lowest_kj_per_mol": 0.0}
{"conformer": "2", "shape": "H14-O1-C2-C3 29°; O1-C2-C3-N4 -20°; O1-C2-C9-C10 -116°; hydrogen bond O1-H···N4 2.11 Å", "energy_above_the_lowest_kj_per_mol": 1.5}
{"conformer": "3", "shape": "H14-O1-C2-C3 40°; O1-C2-C3-N4 -31°; O1-C2-C9-C10 118°; hydrogen bond O1-H···N4 2.22 Å", "energy_above_the_lowest_kj_per_mol": 5.6}
{"conformer": "4", "shape": "H14-O1-C2-C3 -163°; O1-C2-C3-N4 -68°; O1-C2-C9-C10 8°", "energy_above_the_lowest_kj_per_mol": 13.8}
{"conformer": "5", "shape": "H14-O1-C2-C3 -177°; O1-C2-C3-N4 -64°; O1-C2-C9-C10 112°", "energy_above_the_lowest_kj_per_mol": 14.9}

CP(C)[C@H]1CC[C@@H]2CCCC[C@@H]2C1

{"conformer": "1", "shape": "C1-P2-C4-C5 57°", "energy_above_the_lowest_kj_per_mol": 0.0}
{"conformer": "2", "shape": "C1-P2-C4-C5 179°", "energy_above_the_lowest_kj_per_mol": 0.2}
{"conformer": "3", "shape": "C1-P2-C4-C5 62°", "energy_above_the_lowest_kj_per_mol": 3.1}
{"conformer": "4", "shape": "C1-P2-C4-C5 166°", "energy_above_the_lowest_kj_per_mol": 8.6}
{"conformer": "5", "shape": "C1-P2-C4-C5 176°", "energy_above_the_lowest_kj_per_mol": 9.1}

FC(F)[SiH2]CBr

{"conformer": "1", "shape": "F1-C2-Si4-C5 -56°; C2-Si4-C5-Br6 -63°", "energy_above_the_lowest_kj_per_mol": 0.0}
{"conformer": "2", "shape": "F1-C2-Si4-C5 59°; C2-Si4-C5-Br6 180°", "energy_above_the_lowest_kj_per_mol": 0.7}
{"conformer": "3", "shape": "F1-C2-Si4-C5 -69°; C2-Si4-C5-Br6 74°", "energy_above_the_lowest_kj_per_mol": 6.4}

CO[C@](C)([C@H]1C[C@@H]2[C@@H](CCO[C@H]2C=O)N1)C1(C(C)(F)F)CCC1

{"conformer": "1", "shape": "C1-O2-C3-C4 21°; O2-C3-C5-C6 -54°; O11-C12-C13-O14 153°; O2-C3-C16-C17 170°; C3-C16-C17-C18 56°; C6 on C7 axial; N15 on C8 equatorial; C13 on C12 axial", "energy_above_the_lowest_kj_per_mol": 0.0}
{"conformer": "2", "shape": "C1-O2-C3-C4 -55°; O2-C3-C5-C6 -45°; O11-C12-C13-O14 -156°; O2-C3-C16-C17 56°; C3-C16-C17-C18 -59°; C6 on C7 equatorial; N15 on C8 axial; C13 on C12 equatorial", "energy_above_the_lowest_kj_per_mol": 5.1}
{"conformer": "3", "shape": "C1-O2-C3-C4 -47°; O2-C3-C5-C6 44°; O11-C12-C13-O14 154°; O2-C3-C16-C17 163°; C3-C16-C17-C18 57°; C6 on C7 axial; N15 on C8 equatorial; C13 on C12 axial", "energy_above_the_lowest_kj_per_mol": 7.6}
{"conformer": "4", "shape": "C1-O2-C3-C4 68°; O2-C3-C5-C6 -169°; O11-C12-C13-O14 151°; O2-C3-C16-C17 66°; C3-C16-C17-C18 -54°", "energy_above_the_lowest_kj_per_mol": 15.7}
{"conformer": "5", "shape": "C1-O2-C3-C4 30°; O2-C3-C5-C6 -49°; O11-C12-C13-O14 1°; O2-C3-C16-C17 170°; C3-C16-C17-C18 171°", "energy_above_the_lowest_kj_per_mol": 20.0}